Calculated proton affinities (isolated molecules, 298.15 K, ±1.8 kJ/mol)

OCSCS:

| ion formed | atom | proton affinity (kJ/mol) |
| --- | --- | --- |
| OC[SH+]CS | S | 816 |
| [OH2+]CSCS | O | 808 |
| OCSC[SH2+] | S | 807 |

SCSCBr:

| ion formed | atom | proton affinity (kJ/mol) |
| --- | --- | --- |
| [SH2+]CSCBr | S | 785 |
| SC[SH+]CBr | S | 785 |

BrCSSCBr:

| ion formed | atom | proton affinity (kJ/mol) |
| --- | --- | --- |
| BrCS[SH+]CBr | S | 768 |

C#CCSSC:

| ion formed | atom | proton affinity (kJ/mol) |
| --- | --- | --- |
| C#CCS[SH+]C | S | 805 |
| C#CC[SH+]SC | S | 796 |

C#CCSSCCC:

| ion formed | atom | proton affinity (kJ/mol) |
| --- | --- | --- |
| C#CCS[SH+]CCC | S | 818 |
| C#CC[SH+]SCCC | S | 805 |

C#CCSSCOC:

| ion formed | atom | proton affinity (kJ/mol) |
| --- | --- | --- |
| C#CCSSC[OH+]C | O | 840 |
| C#CC[SH+]SCOC | S | 805 |
| C#CCS[SH+]COC | S | 799 |

C=C(C)CSSC:

| ion formed | atom | proton affinity (kJ/mol) |
| --- | --- | --- |
| C=C(C)CS[SH+]C | S | 820 |
| C=C(C)C[SH+]SC | S | 816 |

C=CCCSSC:

| ion formed | atom | proton affinity (kJ/mol) |
| --- | --- | --- |
| C=CCC[SH+]SC | S | 823 |
| C=CCCS[SH+]C | S | 815 |